# Computed conformers (gas phase, atoms numbered as in the SMILES, hydrogens last, ±0.1 kcal/mol)

## C(=N\c1ncnc2ncccc12)/c1cccc2c1OCC2

| conformer | shape | relative energy (kcal/mol) |
| --- | --- | --- |
| 1 | C1-N2-C3-N4 36°; N2-C1-C13-C14 6° | 0.00 |
| 2 | C1-N2-C3-N4 -32°; N2-C1-C13-C14 -2° | 0.02 |
| 3 | C1-N2-C3-N4 -37°; N2-C1-C13-C14 -5° | 0.07 |

## C[C@]12CCCC[C@H]1[C@@H](/N=C(/c1ncn(B(O)O)n1)[Si](C)(C)C)CC2

| conformer | shape | relative energy (kcal/mol) |
| --- | --- | --- |
| 1 | C7-C8-N9-C10 -113°; N9-C10-C11-N12 133°; C13-N14-B15-O16 1°; N14-B15-O16-H39 -180°; N14-B15-O17-H40 1°; C1 on C2 equatorial; C24 on C2 axial; C8 on C7 equatorial; hydrogen bond O17-H···N18 2.27 Å | 0.00 |
| 2 | C7-C8-N9-C10 -116°; N9-C10-C11-N12 11°; C13-N14-B15-O16 178°; N14-B15-O16-H39 0°; N14-B15-O17-H40 180°; C1 on C2 axial; C24 on C2 equatorial; C8 on C7 axial; hydrogen bond O16-H···N18 2.29 Å | 1.39 |
| 3 | C7-C8-N9-C10 -155°; N9-C10-C11-N12 -32°; C13-N14-B15-O16 179°; N14-B15-O16-H39 0°; N14-B15-O17-H40 180°; C1 on C2 equatorial; C24 on C2 axial; C8 on C7 equatorial | 1.97 |
| 4 | C7-C8-N9-C10 -88°; N9-C10-C11-N12 32°; C13-N14-B15-O16 0°; N14-B15-O16-H39 180°; N14-B15-O17-H40 0°; C1 on C2 equatorial; C24 on C2 axial; C8 on C7 equatorial | 2.10 |

## C[C@]12CCCC[C@H]1[C@@H](/N=C(\c1ncn(B(O)O)n1)[Si](C)(C)C)CC2

| conformer | shape | relative energy (kcal/mol) |
| --- | --- | --- |
| 1 | C7-C8-N9-C10 -100°; N9-C10-C11-N12 -152°; C13-N14-B15-O16 -2°; N14-B15-O16-H39 179°; N14-B15-O17-H40 0°; C1 on C2 equatorial; C24 on C2 axial; C8 on C7 equatorial; hydrogen bond O17-H···N18 2.29 Å | 0.00 |
| 2 | C7-C8-N9-C10 -106°; N9-C10-C11-N12 47°; C13-N14-B15-O16 -179°; N14-B15-O16-H39 0°; N14-B15-O17-H40 -180°; C1 on C2 equatorial; C24 on C2 axial; C8 on C7 equatorial | 0.71 |
| 3 | C7-C8-N9-C10 -96°; N9-C10-C11-N12 -154°; C13-N14-B15-O16 180°; N14-B15-O16-H39 -180°; N14-B15-O17-H40 180°; C1 on C2 equatorial; C24 on C2 axial; C8 on C7 equatorial | 7.11 |
| 4 | C7-C8-N9-C10 -145°; N9-C10-C11-N12 -28°; C13-N14-B15-O16 -179°; N14-B15-O16-H39 180°; N14-B15-O17-H40 -180°; C1 on C2 equatorial; C24 on C2 axial; C8 on C7 equatorial | 7.28 |
| 5 | C7-C8-N9-C10 -75°; N9-C10-C11-N12 -26°; C13-N14-B15-O16 -180°; N14-B15-O16-H39 180°; N14-B15-O17-H40 -180°; C1 on C2 equatorial; C24 on C2 axial; C8 on C7 equatorial | 8.09 |

## C[C@]12CCCC[C@@H]1[C@H](/N=C(/c1ncn(B(O)O)n1)[Si](C)(C)C)CC2

| conformer | shape | relative energy (kcal/mol) |
| --- | --- | --- |
| 1 | C7-C8-N9-C10 121°; N9-C10-C11-N12 -127°; C13-N14-B15-O16 180°; N14-B15-O16-H39 -1°; N14-B15-O17-H40 -180°; C1 on C2 axial; C24 on C2 equatorial; C8 on C7 equatorial; hydrogen bond O16-H···N18 2.27 Å | 0.00 |
| 2 | C7-C8-N9-C10 160°; N9-C10-C11-N12 -142°; C13-N14-B15-O16 0°; N14-B15-O16-H39 180°; N14-B15-O17-H40 0°; C1 on C2 axial; C24 on C2 equatorial; C8 on C7 equatorial; hydrogen bond O17-H···N18 2.27 Å | 1.21 |
| 3 | C7-C8-N9-C10 122°; N9-C10-C11-N12 1°; C13-N14-B15-O16 0°; N14-B15-O16-H39 180°; N14-B15-O17-H40 0°; C1 on C2 axial; C24 on C2 equatorial; C8 on C7 equatorial; hydrogen bond O17-H···N18 2.29 Å | 1.35 |
| 4 | C7-C8-N9-C10 148°; N9-C10-C11-N12 17°; C13-N14-B15-O16 0°; N14-B15-O16-H39 180°; N14-B15-O17-H40 0°; C1 on C2 axial; C24 on C2 equatorial; C8 on C7 equatorial | 2.27 |
| 5 | C7-C8-N9-C10 158°; N9-C10-C11-N12 -140°; C13-N14-B15-O16 180°; N14-B15-O16-H39 -180°; N14-B15-O17-H40 179°; C1 on C2 axial; C24 on C2 equatorial; C8 on C7 equatorial | 9.47 |

## CC[C@H]1[C@H](OC(=O)c2ccccn2)[C@H](S(C)(=O)=O)C[C@@H]1C(C)=O

| conformer | shape | relative energy (kcal/mol) |
| --- | --- | --- |
| 1 | C1-C2-C3-C4 72°; C3-C4-O5-C6 82°; C4-O5-C6-O7 -4°; O5-C6-C8-C9 174°; C4-C14-S15-C16 -80° | 0.00 |
| 2 | C1-C2-C3-C4 60°; C3-C4-O5-C6 169°; C4-O5-C6-O7 -2°; O5-C6-C8-C9 -168°; C4-C14-S15-C16 -165° | 1.22 |
| 3 | C1-C2-C3-C4 -66°; C3-C4-O5-C6 155°; C4-O5-C6-O7 -10°; O5-C6-C8-C9 175°; C4-C14-S15-C16 -53° | 1.42 |
| 4 | C1-C2-C3-C4 70°; C3-C4-O5-C6 149°; C4-O5-C6-O7 -7°; O5-C6-C8-C9 -178°; C4-C14-S15-C16 64° | 1.64 |
| 5 | C1-C2-C3-C4 176°; C3-C4-O5-C6 108°; C4-O5-C6-O7 -1°; O5-C6-C8-C9 172°; C4-C14-S15-C16 70° | 1.74 |

## CC[C@H]1[C@H](OC(=O)c2ccccn2)[C@@H](S(C)(=O)=O)C[C@@H]1C(C)=O

| conformer | shape | relative energy (kcal/mol) |
| --- | --- | --- |
| 1 | C1-C2-C3-C4 179°; C3-C4-O5-C6 80°; C4-O5-C6-O7 2°; O5-C6-C8-C9 -166°; C4-C14-S15-C16 -176° | 0.00 |
| 2 | C1-C2-C3-C4 -68°; C3-C4-O5-C6 158°; C4-O5-C6-O7 1°; O5-C6-C8-C9 -3°; C4-C14-S15-C16 -77° | 0.74 |
| 3 | C1-C2-C3-C4 64°; C3-C4-O5-C6 -60°; C4-O5-C6-O7 6°; O5-C6-C8-C9 -166°; C4-C14-S15-C16 -70° | 0.95 |
| 4 | C1-C2-C3-C4 58°; C3-C4-O5-C6 139°; C4-O5-C6-O7 -6°; O5-C6-C8-C9 -167°; C4-C14-S15-C16 53° | 1.50 |
| 5 | C1-C2-C3-C4 175°; C3-C4-O5-C6 107°; C4-O5-C6-O7 -5°; O5-C6-C8-C9 -176°; C4-C14-S15-C16 -170° | 1.64 |